**Reaction thermochemistry (calculated, gas phase, 298.15 K, ±3 kJ/mol)**

reaction,type,heat of reaction (kJ/mol),Gibbs energy of reaction (kJ/mol),log10 K
FC(F)(F)c1cccc(NCS)c1 + C = Cc1cccc(NCS)c1 + FC(F)F,exchange of groups with methane,23,13,-2.2
FC(F)(F)c1cccc(NCS)c1 + O[N+](=O)[O-] = O=[N+]([O-])c1ccc(C(F)(F)F)cc1NCS + O,nitration of the aromatic ring with nitric acid,-124,-117,20.5
FC(F)(F)c1cccc(NCS)c1 + ClCl = FC(F)(F)c1cccc(NC(S)Cl)c1 + Cl,chlorination of a saturated carbon,-121,-118,20.7
FC(F)(F)c1cccc(NCS)c1 + O[N+](=O)[O-] = O=[N+]([O-])c1ccc(NCS)cc1C(F)(F)F + O,nitration of the aromatic ring with nitric acid,-96,-88,15.4
FCNc1cccc(-c2ccccc2)c1 + ClCl = FCNc1cccc(-c2ccc(Cl)cc2)c1 + Cl,chlorination of the aromatic ring,-123,-121,21.2
FCNc1cccc(-c2ccccc2)c1 + ClCl = FCNc1ccc(Cl)c(-c2ccccc2)c1 + Cl,chlorination of the aromatic ring,-114,-112,19.6
FCNc1cccc(-c2ccccc2)c1 + O[N+](=O)[O-] = O=[N+]([O-])c1c(NCF)cccc1-c1ccccc1 + O,nitration of the aromatic ring with nitric acid,-106,-99,17.4
FCNc1cccc(-c2ccccc2)c1 + O[N+](=O)[O-] = O=[N+]([O-])c1cc(NCF)cc(-c2ccccc2)c1 + O,nitration of the aromatic ring with nitric acid,-129,-123,21.5
FCNc1cccc(Br)c1 + O[N+](=O)[O-] = O=[N+]([O-])c1ccc(Br)cc1NCF + O,nitration of the aromatic ring with nitric acid,-127,-120,21.1
FCNc1cccc(Br)c1 + Cl = FCNc1cccc(Cl)c1 + Br,exchange of bromine for chlorine,4,4,-0.8
FCNc1cccc(Br)c1 + ClCl = FCNc1cc(Br)ccc1Cl + Cl,chlorination of the aromatic ring,-124,-122,21.4
FCNc1cccc(Br)c1 + O[N+](=O)[O-] = O=[N+]([O-])c1c(Br)cccc1NCF + O,nitration of the aromatic ring with nitric acid,-95,-88,15.5
FCNc1cccc(C2CC2)c1 + [H][H] = CCCc1cccc(NCF)c1,opening of the three-membered ring with hydrogen,-150,-117,20.5
FCNc1cccc(C2CC2)c1 + ClCl = FCNc1cccc(C2(Cl)CC2)c1 + Cl,chlorination of a saturated carbon,-119,-116,20.4
FCNc1cccc(C2CC2)c1 + ClCl = FCNc1cc(C2CC2)ccc1Cl + Cl,chlorination of the aromatic ring,-127,-125,21.8
FCNc1cccc(C2CC2)c1 + O[N+](=O)[O-] = O=[N+]([O-])c1ccc(NCF)cc1C1CC1 + O,nitration of the aromatic ring with nitric acid,-120,-113,19.8
FCNc1cccc(Cc2ccccc2)c1 + ClCl = FCNc1cccc(Cc2ccc(Cl)cc2)c1 + Cl,chlorination of the aromatic ring,-123,-119,20.9
FCNc1cccc(Cc2ccccc2)c1 + O[N+](=O)[O-] = O=[N+]([O-])c1cc(Cc2ccccc2)cc(NCF)c1 + O,nitration of the aromatic ring with nitric acid,-130,-123,21.5
FCNc1cccc(Cc2ccccc2)c1 + ClCl = FCNc1ccc(Cl)c(Cc2ccccc2)c1 + Cl,chlorination of the aromatic ring,-124,-121,21.3
FCNc1cccc(Cc2ccccc2)c1 + ClCl = FCNc1cccc(C(Cl)c2ccccc2)c1 + Cl,chlorination of a saturated carbon,-117,-113,19.9
FCNc1cccc(Cl)c1 + ClCl = FCNc1cccc(Cl)c1Cl + Cl,chlorination of the aromatic ring,-117,-114,20.0
FCNc1cccc(Cl)c1 + O[N+](=O)[O-] = O=[N+]([O-])c1ccc(Cl)cc1NCF + O,nitration of the aromatic ring with nitric acid,-128,-121,21.1
FCNc1cccc(Cl)c1 + O[N+](=O)[O-] = O=[N+]([O-])c1cc(Cl)cc(NCF)c1 + O,nitration of the aromatic ring with nitric acid,-122,-116,20.4
FCNc1cccc(Cl)c1 + ClCl = FCNc1ccc(Cl)c(Cl)c1 + Cl,chlorination of the aromatic ring,-112,-110,19.3